## Computed geometry (isolated molecules, Å, at the energy minimum)

### O=C(O)C1([C@H](F)CO)CCCC1, C8H13FO3

25
O=C(O)C1([C@H](F)CO)CCCC1 C8H13FO3
O -1.423 2.185 0.358
C -1.401 1.077 -0.109
O -2.439 0.575 -0.816
C -0.285 0.067 0.044
C 0.026 -0.552 -1.317
F 1.000 -1.543 -1.131
C 0.574 0.419 -2.336
O 0.820 -0.215 -3.572
C 0.946 0.714 0.709
C 0.816 0.368 2.189
C 0.303 -1.067 2.147
C -0.767 -1.028 1.054
H -3.116 1.263 -0.828
H -0.851 -1.056 -1.720
H -0.164 1.198 -2.526
H 1.479 0.890 -1.943
H 1.429 -0.939 -3.406
H 0.992 1.783 0.517
H 1.846 0.245 0.310
H 1.754 0.477 2.731
H 0.075 1.019 2.657
H 1.111 -1.736 1.849
H -0.093 -1.418 3.099
H -1.727 -0.740 1.483
H -0.906 -1.985 0.556

Rotational constants (GHz): 1.181, 0.808, 0.617

### O=C(O)[C@]1(C(F)F)CCCN1, C6H9F2NO2

20
O=C(O)[C@]1(C(F)F)CCCN1 C6H9F2NO2
O -2.560 -0.927 0.898
C -1.433 -0.600 1.158
O -0.824 -0.880 2.304
C -0.554 0.163 0.153
C -1.349 1.373 -0.304
F -1.521 2.215 0.752
F -0.643 2.068 -1.236
C -0.181 -0.758 -1.029
C 1.268 -1.144 -0.736
C 1.819 0.127 -0.113
N 0.722 0.540 0.776
H 0.062 -0.465 2.209
H -2.324 1.116 -0.708
H -0.861 -1.602 -1.105
H -0.232 -0.190 -1.957
H 1.308 -1.958 -0.012
H 1.810 -1.448 -1.628
H 2.015 0.875 -0.887
H 2.729 -0.031 0.463
H 0.748 1.525 1.003

Rotational constants (GHz): 1.269, 1.208, 0.847